Torsional energies (computed, gas phase, the rest relaxed at each angle, atoms numbered as in the SMILES, hydrogens last, ±0.4 kJ/mol)

C#Cc1ccc(O)cc1

C5-C6-O7-H13 angle (degrees)	relative energy (kJ/mol)
0	0.0
30	3.6
60	11.2
90	15.4
120	11.9
150	4.0
180	0.0
210	4.0
240	11.9
270	15.4
300	11.2
330	3.6

CC[C@@H](O)C#N

C1-C2-C3-O4 angle (degrees)	relative energy (kJ/mol)
0	21.5
30	10.3
60	0.9
90	9.2
120	16.2
150	5.7
180	0.0
210	11.1
240	19.4
270	8.0
300	0.3
330	11.0

C#C[C@@H]1C[C@@H]1C=C

C4-C5-C6-C7 angle (degrees)	relative energy (kJ/mol)
0	6.6
30	5.6
60	9.4
90	10.1
120	2.8
150	0.0
180	6.1
210	13.0
240	11.2
270	13.6
300	14.6
330	9.2

N#Cc1ccc([C@@H]2CCC=C2F)cc1

C5-C6-C7-C8 angle (degrees)	relative energy (kJ/mol)
0	6.4
30	2.2
60	0.3
90	0.4
120	3.0
150	9.7
180	6.0
210	2.0
240	0.4
270	0.3
300	3.0
330	10.1